**Conformers of CC(=O)Nc1ncc(C(F)(F)F)cn1 (computed, gas phase, atoms numbered as in the SMILES, hydrogens last, from a machine-learned potential, ±0.4 kJ/mol)**

conformer	shape	relative energy (kJ/mol)
1	C1-C2-N4-C5 0°; C2-N4-C5-N6 180°; C7-C8-C9-F10 -31°	0.0
2	C1-C2-N4-C5 176°; C2-N4-C5-N6 -11°; C7-C8-C9-F10 -27°	15.2